# Conformers, computed (gas phase, atoms numbered as in the SMILES, hydrogens last, ±0.1 kcal/mol)

## CCO[C@@H]1C[C@H](C(=O)N[C@H]2C[C@@H](NO)C[C@@H]2C)C1

| conformer | shape | ΔE (kcal/mol) |
| --- | --- | --- |
| 1 | C1-C2-O3-C4 -180°; C2-O3-C4-C5 176°; C5-C6-C7-O8 -141°; C6-C7-N9-C10 178°; C7-N9-C10-C11 131° | 0.00 |
| 2 | C1-C2-O3-C4 -73°; C2-O3-C4-C5 -170°; C5-C6-C7-O8 -145°; C6-C7-N9-C10 -177°; C7-N9-C10-C11 170° | 0.38 |
| 3 | C1-C2-O3-C4 -179°; C2-O3-C4-C5 176°; C5-C6-C7-O8 -145°; C6-C7-N9-C10 179°; C7-N9-C10-C11 -52°; hydrogen bond O14-H···O8 2.04 Å | 0.66 |
| 4 | C1-C2-O3-C4 179°; C2-O3-C4-C5 -72°; C5-C6-C7-O8 19°; C6-C7-N9-C10 178°; C7-N9-C10-C11 169° | 1.70 |
| 5 | C1-C2-O3-C4 178°; C2-O3-C4-C5 -73°; C5-C6-C7-O8 -130°; C6-C7-N9-C10 -178°; C7-N9-C10-C11 -62° | 2.32 |

## CCO[C@H]1C[C@H](C(=O)O)OC[C@@H]1Cc1ccncc1/C=N/O

| conformer | shape | ΔE (kcal/mol) |
| --- | --- | --- |
| 1 | C1-C2-O3-C4 -172°; C2-O3-C4-C5 79°; C5-C6-C7-O8 -125°; C6-C7-O9-H32 178°; C11-C12-C13-C14 -79°; O3 on C4 equatorial; C7 on C6 axial; C13 on C12 equatorial | 0.00 |
| 2 | C1-C2-O3-C4 84°; C2-O3-C4-C5 88°; C5-C6-C7-O8 28°; C6-C7-O9-H32 4°; C11-C12-C13-C14 62°; O3 on C4 equatorial; C7 on C6 axial; C13 on C12 equatorial; hydrogen bond O9-H···O10 2.03 Å | 0.17 |
| 3 | C1-C2-O3-C4 -69°; C2-O3-C4-C5 111°; C5-C6-C7-O8 26°; C6-C7-O9-H32 5°; C11-C12-C13-C14 62°; O3 on C4 equatorial; C7 on C6 axial; C13 on C12 equatorial; hydrogen bond O9-H···O10 2.03 Å | 0.45 |
| 4 | C1-C2-O3-C4 -70°; C2-O3-C4-C5 105°; C5-C6-C7-O8 24°; C6-C7-O9-H32 -177°; C11-C12-C13-C14 172°; O3 on C4 equatorial; C7 on C6 axial; C13 on C12 equatorial | 3.43 |
| 5 | C1-C2-O3-C4 172°; C2-O3-C4-C5 71°; C5-C6-C7-O8 65°; C6-C7-O9-H32 -178°; C11-C12-C13-C14 59° | 4.90 |

## CCO[C@H]1C[C@H](C(=O)O)OC[C@@H]1Cc1ccncc1/C=N\O

| conformer | shape | ΔE (kcal/mol) |
| --- | --- | --- |
| 1 | C1-C2-O3-C4 82°; C2-O3-C4-C5 85°; C5-C6-C7-O8 54°; C6-C7-O9-H32 0°; C11-C12-C13-C14 177°; O3 on C4 axial; C7 on C6 equatorial; C13 on C12 axial; hydrogen bond O9-H···O10 1.89 Å | 0.00 |
| 2 | C1-C2-O3-C4 175°; C2-O3-C4-C5 79°; C5-C6-C7-O8 67°; C6-C7-O9-H32 179°; C11-C12-C13-C14 -177°; O3 on C4 axial; C7 on C6 equatorial; C13 on C12 axial | 0.69 |
| 3 | C1-C2-O3-C4 176°; C2-O3-C4-C5 77°; C5-C6-C7-O8 72°; C6-C7-O9-H32 178°; C11-C12-C13-C14 69°; O3 on C4 axial; C7 on C6 equatorial; C13 on C12 axial | 0.90 |
| 4 | C1-C2-O3-C4 -180°; C2-O3-C4-C5 158°; C5-C6-C7-O8 10°; C6-C7-O9-H32 -179°; C11-C12-C13-C14 69°; O3 on C4 axial; C7 on C6 equatorial; C13 on C12 axial | 1.09 |
| 5 | C1-C2-O3-C4 84°; C2-O3-C4-C5 87°; C5-C6-C7-O8 -104°; C6-C7-O9-H32 -177°; C11-C12-C13-C14 66°; O3 on C4 axial; C7 on C6 equatorial; C13 on C12 axial | 1.40 |

## CCO[C@H]1C[C@H](C(=O)O[C@H](O)CO)[C@@H]1CC

| conformer | shape | ΔE (kcal/mol) |
| --- | --- | --- |
| 1 | C1-C2-O3-C4 179°; C2-O3-C4-C5 76°; C5-C6-C7-O8 151°; C6-C7-O9-C10 -175°; C7-O9-C10-O11 -69°; hydrogen bond O11-H···O8 2.19 Å | 0.00 |
| 2 | C1-C2-O3-C4 179°; C2-O3-C4-C5 75°; C5-C6-C7-O8 151°; C6-C7-O9-C10 -175°; C7-O9-C10-O11 -65°; hydrogen bond O11-H···O8 2.10 Å | 0.10 |
| 3 | C1-C2-O3-C4 178°; C2-O3-C4-C5 -178°; C5-C6-C7-O8 -22°; C6-C7-O9-C10 -179°; C7-O9-C10-O11 -62°; hydrogen bond O11-H···O8 2.06 Å | 1.53 |
| 4 | C1-C2-O3-C4 79°; C2-O3-C4-C5 77°; C5-C6-C7-O8 -18°; C6-C7-O9-C10 172°; C7-O9-C10-O11 -151°; hydrogen bond O11-H···O13 2.19 Å | 2.24 |
| 5 | C1-C2-O3-C4 -79°; C2-O3-C4-C5 177°; C5-C6-C7-O8 -3°; C6-C7-O9-C10 -177°; C7-O9-C10-O11 -61°; hydrogen bond O11-H···O8 2.05 Å | 2.83 |